Conformers of CC#C[C@@](N)(O)Cc1ccc([N+](=O)[O-])cc1 (calculated, gas phase, atoms numbered as in the SMILES, hydrogens last, ±0.4 kJ/mol)

{"conformer": "1", "shape": "C3-C4-N5-H20 57°; C3-C4-O6-H22 48°; C3-C4-C7-C8 -62°; C4-C7-C8-C9 92°; C10-C11-N12-O13 -179°", "relative_energy_kj_per_mol": 0.0}
{"conformer": "2", "shape": "C3-C4-N5-H20 50°; C3-C4-O6-H22 -51°; C3-C4-C7-C8 176°; C4-C7-C8-C9 -97°; C10-C11-N12-O13 -1°", "relative_energy_kj_per_mol": 0.9}
{"conformer": "3", "shape": "C3-C4-N5-H20 46°; C3-C4-O6-H22 -49°; C3-C4-C7-C8 52°; C4-C7-C8-C9 80°; C10-C11-N12-O13 179°", "relative_energy_kj_per_mol": 3.2}
{"conformer": "4", "shape": "C3-C4-N5-H20 -49°; C3-C4-O6-H22 -68°; C3-C4-C7-C8 62°; C4-C7-C8-C9 92°; C10-C11-N12-O13 2°", "relative_energy_kj_per_mol": 3.2}
{"conformer": "5", "shape": "C3-C4-N5-H20 169°; C3-C4-O6-H22 43°; C3-C4-C7-C8 51°; C4-C7-C8-C9 78°; C10-C11-N12-O13 0°", "relative_energy_kj_per_mol": 4.9}